# Computed conformers (isolated molecules, atoms numbered as in the SMILES, hydrogens last, ±0.4 kJ/mol)

## C=COCC(=C)C1CC1

conformer: shape, ΔE (kJ/mol)
- 1: C1-C2-O3-C4 -1°; C2-O3-C4-C5 -178°; O3-C4-C5-C6 -125°; C4-C5-C7-C8 86°, 0.0
- 2: C1-C2-O3-C4 0°; C2-O3-C4-C5 -177°; O3-C4-C5-C6 -122°; C4-C5-C7-C8 -166°, 2.0
- 3: C1-C2-O3-C4 -6°; C2-O3-C4-C5 83°; O3-C4-C5-C6 6°; C4-C5-C7-C8 90°, 2.9
- 4: C1-C2-O3-C4 -6°; C2-O3-C4-C5 83°; O3-C4-C5-C6 3°; C4-C5-C7-C8 90°, 2.9
- 5: C1-C2-O3-C4 1°; C2-O3-C4-C5 178°; O3-C4-C5-C6 124°; C4-C5-C7-C8 -132°, 3.0

## C=COCC(=C)CCl

- 1: C1-C2-O3-C4 1°; C2-O3-C4-C5 177°; O3-C4-C5-C6 125°; C4-C5-C7-Cl8 -64°, 0.0
- 2: C1-C2-O3-C4 -1°; C2-O3-C4-C5 75°; O3-C4-C5-C6 -139°; C4-C5-C7-Cl8 64°, 3.2
- 3: C1-C2-O3-C4 -5°; C2-O3-C4-C5 82°; O3-C4-C5-C6 8°; C4-C5-C7-Cl8 70°, 3.6
- 4: C1-C2-O3-C4 -1°; C2-O3-C4-C5 -179°; O3-C4-C5-C6 -127°; C4-C5-C7-Cl8 175°, 4.3
- 5: C1-C2-O3-C4 -4°; C2-O3-C4-C5 80°; O3-C4-C5-C6 9°; C4-C5-C7-Cl8 -62°, 6.1

## C=COCC(=C)CO

- 1: C1-C2-O3-C4 0°; C2-O3-C4-C5 178°; O3-C4-C5-C6 130°; C4-C5-C7-O8 76°; C5-C7-O8-H18 -50°, 0.0
- 2: C1-C2-O3-C4 2°; C2-O3-C4-C5 -75°; O3-C4-C5-C6 147°; C4-C5-C7-O8 -45°; C5-C7-O8-H18 73°, 0.9
- 3: C1-C2-O3-C4 0°; C2-O3-C4-C5 178°; O3-C4-C5-C6 120°; C4-C5-C7-O8 176°; C5-C7-O8-H18 -67°, 2.1
- 4: C1-C2-O3-C4 -3°; C2-O3-C4-C5 82°; O3-C4-C5-C6 10°; C4-C5-C7-O8 68°; C5-C7-O8-H18 63°, 3.6
- 5: C1-C2-O3-C4 0°; C2-O3-C4-C5 177°; O3-C4-C5-C6 123°; C4-C5-C7-O8 -56°; C5-C7-O8-H18 160°, 3.7